Reaction energies (computed, isolated molecules, 298.15 K, ±2 kJ/mol)

| reaction | type | reaction enthalpy (kJ/mol) | ΔG (kJ/mol) |
| --- | --- | --- | --- |
| OCC1CCCCN1 + C = CC1CCCCN1 + CO | exchange of groups with methane | 28 | 19 |
| OCC1CCCCN1 = C=C1CCCCN1 + O | loss of water | 21 | -27 |
| OCC1CCCCN1 = O=CC1CCCCN1 + [H][H] | loss of hydrogen from the alcohol | 83 | 44 |
| OCC1CCCCN1 + ClCl = OC(Cl)C1CCCCN1 + Cl | chlorination of a saturated carbon | -152 | -149 |